# Bond dissociation enthalpies of CNC(=O)C(N)COC, calculated (isolated molecules, 298.15 K, machine-learned potential, ±0.02 eV)

bond: radicals formed | bond dissociation enthalpy (eV)
C-C: CNC(=O)[CH]N + [CH2]OC | 3.133
C-C: CN[C]=O + COC[CH]N | 3.604
C-O: CNC(=O)C(N)C[O] + [CH3] (methyl radical) | 3.642
C-H: CNC(=O)[C](N)COC + [H] (hydrogen atom) | 3.654
C-N: CNC(=O)[CH]COC + [NH2] (amino radical) | 3.698
C-O: [CH2]C(N)C(=O)NC + C[O] (methoxy radical) | 3.792
C-H: [CH2]NC(=O)C(N)COC + [H] (hydrogen atom) | 4.039
C-H: CNC(=O)C(N)[CH]OC + [H] (hydrogen atom) | 4.175
C-H: [CH2]OCC(N)C(=O)NC + [H] (hydrogen atom) | 4.193
C-N: [CH3] (methyl radical) + COCC(N)C([NH])=O | 4.199
C-N: C[NH] + COCC(N)[C]=O | 4.272
N-H: CNC(=O)C([NH])COC + [H] (hydrogen atom) | 4.355
N-H: C[N]C(=O)C(N)COC + [H] (hydrogen atom) | 4.757